**Calculated bond dissociation enthalpies (gas phase, 298.15 K, ±1.9 kJ/mol)**

C=CC1CC1CCO

| bond | radicals formed | bond dissociation enthalpy (kJ/mol) |
| --- | --- | --- |
| C-C | [CH2]C1CC1C=C + [CH2]O | 345.7 |
| C-O | [CH2]CC1CC1C=C + hydroxyl radical ([OH]) | 394.7 |
| C-H | C=C[C]1CC1CCO + hydrogen atom ([H]) | 396.7 |
| C-H | C=CC1CC1C[CH]O + hydrogen atom ([H]) | 396.9 |
| C-H | C=CC1CC1[CH]CO + hydrogen atom ([H]) | 405.9 |
| C-C | C=CC1[CH]C1 + [CH2]CO | 409.1 |
| O-H | C=CC1CC1CC[O] + hydrogen atom ([H]) | 439.0 |
| C-H | C=CC1C[C]1CCO + hydrogen atom ([H]) | 439.3 |
| C-H | C=[C]C1CC1CCO + hydrogen atom ([H]) | 445.4 |
| C-H | C=CC1[CH]C1CCO + hydrogen atom ([H]) | 452.2 |
| C-C | vinyl radical ([CH]=C) + OCCC1[CH]C1 | 458.7 |
| C-H | [CH]=CC1CC1CCO + hydrogen atom ([H]) | 466.1 |

NCCCOC=O

| bond | radicals formed | bond dissociation enthalpy (kJ/mol) |
| --- | --- | --- |
| C-C | [CH2]N + [CH2]COC=O | 349.1 |
| C-N | amino radical ([NH2]) + [CH2]CCOC=O | 360.1 |
| C-C | [CH2]CN + [CH2]OC=O | 377.8 |
| C-H | N[CH]CCOC=O + hydrogen atom ([H]) | 383.6 |
| C-O | [CH2]CCN + [O]C=O | 387.0 |
| C-H | NCC[CH]OC=O + hydrogen atom ([H]) | 411.1 |
| C-H | NCCCO[C]=O + hydrogen atom ([H]) | 412.2 |
| C-H | NC[CH]COC=O + hydrogen atom ([H]) | 415.5 |
| N-H | [NH]CCCOC=O + hydrogen atom ([H]) | 415.8 |
| C-O | NCCC[O] + formyl radical ([CH]=O) | 416.4 |